Computed reaction enthalpies from bond strengths (isolated molecules, 298.15 K, bond dissociation enthalpies in kcal/mol, from a machine-learned potential, ±0.6 kcal/mol)

COCc1ccc(-c2ccncc2)o1 + bromine (BrBr) → COCBr + Brc1ccc(-c2ccncc2)o1; broken C-C in COCc1ccc(-c2ccncc2)o1 107.8, Br-Br in bromine (BrBr) 46.0; formed C-Br in COCBr 69.3, C-Br in Brc1ccc(-c2ccncc2)o1 86.1; ΔH 153.8 - 155.4 = -1.6 kcal/mol